## Proton affinities (calculated, isolated molecules, 298.15 K, from a machine-learned potential, ±0.5 kcal/mol)

### CC(=O)ON1CCC(C)CC1

ion formed	atom	proton affinity (kcal/mol)
CC(=O)O[NH+]1CCC(C)CC1	N	227.0
CC(=O)[OH+]N1CCC(C)CC1	O	187.0

### CC(=O)ON1CCC(C2CC2)CC1

ion formed	atom	proton affinity (kcal/mol)
CC(=O)O[NH+]1CCC(C2CC2)CC1	N	227.7
CC(=[OH+])ON1CCC(C2CC2)CC1	O	213.7
CC(=O)[OH+]N1CCC(C2CC2)CC1	O	187.5

### CC(=O)ON1CCC(C=O)CC1

ion formed	atom	proton affinity (kcal/mol)
CC(=O)O[NH+]1CCC(C=O)CC1	N	223.2
CC(=[OH+])ON1CCC(C=O)CC1	O	210.5